**Geometry and vibrations of C#C/C=N/OC(=O)CCC(=O)O, C7H7NO4 (calculated, isolated molecules, Å, at the energy minimum)**

Harmonic vibrations (cm^-1): 28, 48, 66, 88, 100, 108, 209, 211, 257, 303, 334, 443, 461, 490, 516, 536, 613, 636, 658, 661, 675, 679, 819, 830, 950, 967, 995, 1014, 1060, 1084, 1165, 1186, 1227, 1268, 1326, 1354, 1401, 1439, 1449, 1464, 1631, 1820, 1839, 2174, 3069, 3086, 3127, 3140, 3152, 3461, 3774
Zero-point energy: 84.9 kcal/mol
Entropy at 298.15 K (vibrations below 60 cm^-1 counted as 60): 466.6 J/(mol K)
Rotational constants (GHz): 2.471, 0.367, 0.347

19
C7H7NO4
C 1.403 2.770 4.073
C 1.062 2.654 2.922
C 0.652 2.598 1.562
N 0.603 1.462 0.972
O 0.184 1.666 -0.351
C 0.063 0.505 -1.076
O -0.240 0.616 -2.226
C 0.330 -0.798 -0.372
C 0.023 -1.959 -1.295
C -1.453 -2.078 -1.556
O -2.317 -1.530 -0.924
O -1.712 -2.913 -2.579
H 1.705 2.853 5.087
H 0.387 3.513 1.041
H -0.273 -0.842 0.531
H 1.371 -0.810 -0.051
H 0.347 -2.897 -0.841
H 0.537 -1.866 -2.249
H -2.673 -2.944 -2.667